# Calculated enthalpies of isomers (isolated molecules, 298.15 K, machine-learned potential, ±1.3 kJ/mol)

## C13H12N4O5S

| isomer | relative enthalpy (kJ/mol) |
| --- | --- |
| O=C(N[C@]12SCC[C@@H]1CO[C@H]2C(=O)O)c1cnc2nnoc2c1 | 55 |
| O=C(N[C@]12SCC[C@@H]1CO[C@@H]2C(=O)O)c1cnc2nnoc2c1 | 53 |
| O=C(N[C@]12SCC[C@H]1CO[C@@H]2C(=O)O)c1cnc2nnoc2c1 | 8 |
| O=C(N[C@]12SCC[C@H]1CO[C@H]2C(=O)O)c1cnc2nnoc2c1 | 0 |

## C11H11NO

| isomer | relative enthalpy (kJ/mol) |
| --- | --- |
| C#CC/C(=N/O)c1ccc(C)cc1 | 8 |
| C#CC/C(=N\O)c1ccc(C)cc1 | 0 |

## C10H16BClF3NO3

| isomer | relative enthalpy (kJ/mol) |
| --- | --- |
| C=CN[C@]1(Cl)CCC[C@H](B(O)O)C[C@H]1OC(F)(F)F | 15 |
| C=CN[C@]1(Cl)CCC[C@@H](B(O)O)C[C@H]1OC(F)(F)F | 11 |
| C=CN[C@]1(Cl)CCC[C@@H](B(O)O)C[C@@H]1OC(F)(F)F | 11 |
| C=CN[C@]1(Cl)CCC[C@H](B(O)O)C[C@@H]1OC(F)(F)F | 0 |

## C5H6BrNO

| isomer | relative enthalpy (kJ/mol) |
| --- | --- |
| Br/C=C\C=N/[C@H]1CO1 | 19 |
| Br/C=C/C=N\[C@H]1CO1 | 17 |
| Br/C=C\C=N\[C@H]1CO1 | 1 |
| Br/C=C/C=N/[C@H]1CO1 | 0 |

## C14H16F2N6O2

| isomer | relative enthalpy (kJ/mol) |
| --- | --- |
| NN(c1ccc(N[C@H](C(/C=N\O)=N/O)c2ccccc2)[nH]1)C(F)F | 19 |
| NN(c1ccc(N[C@H](C(/C=N\O)=N\O)c2ccccc2)[nH]1)C(F)F | 18 |
| NN(c1ccc(N[C@H](C(/C=N/O)=N/O)c2ccccc2)[nH]1)C(F)F | 4 |
| NN(c1ccc(N[C@H](C(/C=N/O)=N\O)c2ccccc2)[nH]1)C(F)F | 0 |

## C10H13N7O2S2

| isomer | relative enthalpy (kJ/mol) |
| --- | --- |
| CSc1cnnnc1[C@H](SC)[C@@H](N)OC(=O)c1ncn[nH]1 | 6 |
| CSc1cnnnc1[C@H](SC)[C@H](N)OC(=O)c1ncn[nH]1 | 0 |